Conformers, computed (gas phase, atoms numbered as in the SMILES, hydrogens last, machine-learned potential, ±0.1 kcal/mol)

COC(=O)C(=O)CF

conformer: shape | ΔE (kcal/mol)
1: C1-O2-C3-O4 0°; O2-C3-C5-O6 0°; C3-C5-C7-F8 -179° | 0.00
2: C1-O2-C3-O4 1°; O2-C3-C5-O6 -108°; C3-C5-C7-F8 13° | 1.98
3: C1-O2-C3-O4 173°; O2-C3-C5-O6 -25°; C3-C5-C7-F8 -178° | 6.33
4: C1-O2-C3-O4 -175°; O2-C3-C5-O6 58°; C3-C5-C7-F8 45° | 6.68

N#C[C@@H]1C[C@@H](C=O)CCC1=O

1: C4-C5-C6-O7 2° | 0.00
2: C4-C5-C6-O7 121° | 0.32
3: C4-C5-C6-O7 2° | 0.71
4: C4-C5-C6-O7 7° | 3.06
5: C4-C5-C6-O7 122° | 3.72

C(=N/[C@@]12CCCN[C@@H]1NCC2)/c1cccnc1

1: C1-N2-C3-C4 95°; N2-C1-C12-C13 -78°; N2 on C3 axial; C11 on C3 equatorial; N9 on C8 axial | 0.00
2: C1-N2-C3-C4 46°; N2-C1-C12-C13 61°; N2 on C3 axial; C11 on C3 equatorial; N9 on C8 axial | 0.89
3: C1-N2-C3-C4 99°; N2-C1-C12-C13 130°; N2 on C3 axial; C11 on C3 equatorial; N9 on C8 axial | 0.98
4: C1-N2-C3-C4 -147°; N2-C1-C12-C13 98°; N2 on C3 axial; C11 on C3 equatorial; N9 on C8 axial | 1.04
5: C1-N2-C3-C4 90°; N2-C1-C12-C13 -79°; N2 on C3 axial; C11 on C3 equatorial; N9 on C8 axial | 1.17

C(=N/[C@@]12CCCN[C@H]1NCC2)/c1cccnc1

1: C1-N2-C3-C4 45°; N2-C1-C12-C13 -122°; N2 on C3 axial; C11 on C3 equatorial; N9 on C8 equatorial | 0.00
2: C1-N2-C3-C4 63°; N2-C1-C12-C13 6° | 3.35
3: C1-N2-C3-C4 62°; N2-C1-C12-C13 -173° | 3.70
4: C1-N2-C3-C4 -146°; N2-C1-C12-C13 84°; N2 on C3 axial; C11 on C3 equatorial; N9 on C8 equatorial | 4.45

C(=N\[C@@]12CCCN[C@@H]1NCC2)/c1cccnc1

1: C1-N2-C3-C4 -108°; N2-C1-C12-C13 0°; N2 on C3 axial; C11 on C3 equatorial; N9 on C8 axial | 0.00
2: C1-N2-C3-C4 -106°; N2-C1-C12-C13 -179°; N2 on C3 axial; C11 on C3 equatorial; N9 on C8 axial | 0.74
3: C1-N2-C3-C4 95°; N2-C1-C12-C13 -4°; N2 on C3 axial; C11 on C3 equatorial; N9 on C8 axial | 1.96
4: C1-N2-C3-C4 -147°; N2-C1-C12-C13 -2° | 2.55
5: C1-N2-C3-C4 106°; N2-C1-C12-C13 177°; N2 on C3 axial; C11 on C3 equatorial; N9 on C8 axial | 2.74

C(=N\[C@@]12CCCN[C@H]1NCC2)/c1cccnc1

1: C1-N2-C3-C4 68°; N2-C1-C12-C13 -1°; N2 on C3 axial; C11 on C3 equatorial; N9 on C8 equatorial | 0.00
2: C1-N2-C3-C4 136°; N2-C1-C12-C13 2°; N2 on C3 axial; C11 on C3 equatorial; N9 on C8 equatorial | 0.70
3: C1-N2-C3-C4 118°; N2-C1-C12-C13 1°; N2 on C3 axial; C11 on C3 equatorial; N9 on C8 equatorial | 0.73
4: C1-N2-C3-C4 71°; N2-C1-C12-C13 -180°; N2 on C3 axial; C11 on C3 equatorial; N9 on C8 equatorial | 0.74